# Bonds broken and formed (calculated, gas phase, 298.15 K, bond dissociation enthalpies in kcal/mol, machine-learned potential, ±0.5 kcal/mol)

C#CCOC(=O)NCS + methane, C → methanethiol, CS + C#CCOC(=O)NC; broken S-C in C#CCOC(=O)NCS 69.4, C-H in methane, C 104.7; formed S-C in methanethiol, CS 74.4, C-H in C#CCOC(=O)NC 94.2; ΔH 174.1 - 168.6 = 5.5 kcal/mol